# Acidities (computed, gas phase, 298.15 K, ±0.02 eV)

## NC(Cl)C(=O)OCCc1ccccc1

| ion formed | atom | deprotonation enthalpy (eV) |
| --- | --- | --- |
| N[C-](Cl)C(=O)OCCc1ccccc1 | C | 15.756 |

## O=Cc1nc2ccc(Cl)cc2[nH]1

| ion formed | atom | deprotonation enthalpy (eV) |
| --- | --- | --- |
| O=Cc1nc2ccc(Cl)cc2[n-]1 | N | 14.281 |

## O=C(O)C1CCCO1

| ion formed | atom | deprotonation enthalpy (eV) |
| --- | --- | --- |
| O=C([O-])C1CCCO1 | O | 14.861 |
| O=C(O)[C-]1CCCO1 | C | 16.162 |

## CC(=O)Nc1nncc(Cl)n1

| ion formed | atom | deprotonation enthalpy (eV) |
| --- | --- | --- |
| [CH2-]C(=O)Nc1nncc(Cl)n1 | C | 15.475 |

## C=Cc1cn(CO)cn1

| ion formed | atom | deprotonation enthalpy (eV) |
| --- | --- | --- |
| C=Cc1cn(C[O-])cn1 | O | 15.237 |

## CS(=O)(=O)c1csc(S)n1

| ion formed | atom | deprotonation enthalpy (eV) |
| --- | --- | --- |
| CS(=O)(=O)c1csc([S-])n1 | S | 13.759 |
| [CH2-]S(=O)(=O)c1csc(S)n1 | C | 15.742 |